## Vibrations, computed (isolated molecules, harmonic)

### CC(C)(C)c1cccc(S(=O)(=O)NCN)c1, C11H18N2O2S

Frequencies (harmonic, cm-1): 19, 26, 38, 66, 116, 123, 141, 190, 231, 242, 259, 275, 288, 321, 332, 333, 340, 348, 370, 387, 408, 452, 463, 497, 534, 542, 582, 619, 637, 689, 714, 784, 809, 816, 881, 894, 926, 943, 948, 957, 961, 963, 1004, 1014, 1046, 1048, 1054, 1108, 1125, 1148, 1154, 1193, 1205, 1222, 1246, 1247, 1307, 1317, 1346, 1387, 1401, 1403, 1405, 1410, 1431, 1449, 1462, 1488, 1490, 1493, 1507, 1512, 1513, 1519, 1528, 1622, 1645, 1674, 3030, 3030, 3034, 3053, 3106, 3107, 3111, 3113, 3115, 3117, 3133, 3183, 3199, 3216, 3217, 3519, 3562, 3607
Zero-point energy: 180.2 kcal/mol
Entropy at 298.15 K (vibrations below 60 cm^-1 counted as 60): 543.4 J/(mol K)
Rotational constants (GHz): 0.839, 0.260, 0.255

### O=C(O)Cc1nnno1, C3H3N3O3

Frequencies (harmonic, cm-1): 44, 57, 104, 299, 315, 377, 516, 615, 651, 681, 684, 709, 834, 896, 955, 971, 1047, 1090, 1169, 1206, 1303, 1394, 1424, 1438, 1457, 1614, 1835, 3089, 3145, 3770
Zero-point energy: 48.2 kcal/mol
Entropy at 298.15 K (vibrations below 60 cm^-1 counted as 60): 370.1 J/(mol K)
Rotational constants (GHz): 5.045, 0.984, 0.944

### CNC(=O)NCSC, C4H10N2OS

Frequencies (harmonic, cm-1): 53, 70, 91, 114, 155, 178, 206, 262, 323, 348, 453, 522, 528, 699, 720, 761, 778, 874, 970, 979, 1045, 1067, 1153, 1180, 1191, 1253, 1284, 1333, 1366, 1459, 1462, 1474, 1486, 1492, 1502, 1529, 1566, 1764, 3043, 3053, 3080, 3124, 3145, 3150, 3154, 3161, 3606, 3634
Zero-point energy: 94.1 kcal/mol
Entropy at 298.15 K (vibrations below 60 cm^-1 counted as 60): 419.7 J/(mol K)
Rotational constants (GHz): 3.703, 0.872, 0.815

### c1nnnc2c1[C@H]1CCNCCC[C@H]1S2, C10H14N4S

Frequencies (harmonic, cm-1): 48, 97, 127, 181, 191, 211, 249, 269, 295, 324, 376, 382, 407, 430, 478, 492, 502, 544, 574, 663, 727, 755, 769, 790, 803, 832, 855, 872, 913, 927, 946, 959, 978, 1013, 1024, 1066, 1088, 1116, 1133, 1145, 1152, 1178, 1203, 1210, 1231, 1254, 1271, 1280, 1286, 1307, 1325, 1340, 1355, 1383, 1391, 1392, 1406, 1408, 1423, 1479, 1480, 1492, 1504, 1509, 1515, 1548, 1607, 2954, 3000, 3004, 3024, 3034, 3048, 3061, 3066, 3074, 3086, 3092, 3131, 3190, 3564
Zero-point energy: 151.3 kcal/mol
Entropy at 298.15 K (vibrations below 60 cm^-1 counted as 60): 454.4 J/(mol K)
Rotational constants (GHz): 1.089, 0.386, 0.319